Geometry, computed (isolated molecules, Å, at the energy minimum):

C[Si](C)(C)CC(=O)C(=O)CCCO, C9H18O3Si

Rotational constants (GHz): 1.134, 0.400, 0.356

31
C[Si](C)(C)CC(=O)C(=O)CCCO
C -2.7361 2.7502 0.8016
Si -1.8293 1.1274 0.6483
C -2.9474 -0.2949 1.0910
C -0.3024 1.1293 1.7139
C -1.3469 0.9493 -1.1848
C -0.6551 -0.3329 -1.4492
O -1.2137 -1.3771 -1.7200
C 0.8819 -0.3390 -1.3222
O 1.4709 0.7016 -1.1214
C 1.5527 -1.6737 -1.5015
C 3.0392 -1.6528 -1.1843
C 3.3159 -1.7802 0.3048
O 2.5730 -0.8584 1.0872
H -2.0996 3.5884 0.5157
H -3.0604 2.9138 1.8303
H -3.6223 2.7680 0.1661
H -3.2678 -0.2238 2.1315
H -2.4407 -1.2514 0.9585
H -3.8390 -0.3051 0.4631
H 0.3805 1.9252 1.4133
H -0.5749 1.2960 2.7576
H 0.2444 0.1864 1.6614
H -2.2730 0.9737 -1.7592
H -0.7087 1.7934 -1.4436
H 1.0151 -2.4053 -0.8957
H 1.3641 -1.9702 -2.5367
H 3.5374 -2.4786 -1.6941
H 3.4786 -0.7290 -1.5649
H 3.0135 -2.7668 0.6558
H 4.3875 -1.6729 0.4938
H 2.6624 0.0095 0.6838

N#CC(=S)CCN, C4H6N2S

Rotational constants (GHz): 2.565, 1.771, 1.265

13
N#CC(=S)CCN
N -2.1384 1.8732 1.0244
C -1.4822 0.9279 1.1650
C -0.6220 -0.2175 1.3210
S -1.1403 -1.5002 2.1630
C 0.7300 -0.0891 0.6753
C 0.6292 0.3010 -0.7952
N -0.1997 -0.6697 -1.4979
H 1.2962 0.6763 1.2130
H 1.2479 -1.0397 0.7955
H 1.6441 0.4030 -1.1922
H 0.1488 1.2761 -0.8781
H 0.2629 -1.5681 -1.5467
H -0.3765 -0.3732 -2.4470

CC(C)(C)CCc1cccc(C(N)=O)c1, C13H19NO

Rotational constants (GHz): 1.201, 0.257, 0.226

34
CC(C)(C)CCc1cccc(C(N)=O)c1
C 1.1044 -2.5596 -1.9363
C -0.1592 -1.7435 -2.2006
C -1.3467 -2.6967 -2.3233
C -0.0064 -0.9720 -3.5099
C -0.4474 -0.7885 -1.0341
C 0.6331 0.2531 -0.7345
C 0.2370 1.1249 0.4242
C -0.4944 2.2960 0.2199
C -0.9028 3.0787 1.2931
C -0.5757 2.7071 2.5917
C 0.1585 1.5424 2.8114
C 0.5482 1.0766 4.1782
N 0.5498 2.0306 5.1576
O 0.8257 -0.0847 4.4105
C 0.5483 0.7564 1.7296
H 1.9937 -1.9301 -1.9057
H 1.0316 -3.0930 -0.9870
H 1.2498 -3.2973 -2.7268
H -2.2690 -2.1457 -2.5145
H -1.1962 -3.4006 -3.1431
H -1.4800 -3.2694 -1.4044
H -0.8880 -0.3590 -3.7057
H 0.1135 -1.6638 -4.3449
H 0.8663 -0.3191 -3.4955
H -1.3876 -0.2656 -1.2356
H -0.6135 -1.3819 -0.1296
H 1.5748 -0.2450 -0.5019
H 0.8038 0.8780 -1.6122
H -0.7468 2.5950 -0.7897
H -1.4791 3.9762 1.1185
H -0.9213 3.3060 3.4229
H 0.6315 2.9979 4.9080
H 0.9396 1.7465 6.0389
H 1.1045 -0.1499 1.9306